A distorted molecule, calculated positions (nm) and forces (kJ/mol/nm, ±9). Atoms in the order of the SMILES, hydrogens last

COC(=O)C=C=C[N+](=O)[O-]

Energy above the relaxed shape: 163.6 kJ/mol

atom x y z Fx Fy Fz
C1 0.2521 -0.0896 0.0024 2453 -1060 -4762
O2 0.1256 -0.0477 0.0094 -3638 1466 2240
C3 0.1075 0.0554 0.1002 5817 18 -1355
O4 0.2085 0.1107 0.1480 -2406 -1081 -144
C5 -0.0210 0.1044 0.1073 -7522 -2032 -1812
C6 -0.1308 0.0359 0.0386 3752 2397 2420
C7 -0.2335 -0.0234 -0.0177 716 -271 1052
N8 -0.2762 0.0158 -0.1486 3667 4882 460
O9 -0.2231 0.1201 -0.1955 12 -930 816
O10 -0.3584 -0.0417 -0.2044 -3937 -3513 -2015
H11 0.2510 -0.1708 -0.0727 -236 -95 456
H12 0.3106 -0.0175 -0.0570 347 171 988
H13 0.3003 -0.1297 0.0844 645 -102 2045
H14 -0.0511 0.1821 0.1765 314 53 -224
H15 -0.2877 -0.1055 0.0278 17 97 -166